Computed positions (Å) and forces (eV/Å, ±0.009), distorted molecules. Atoms in the order of the SMILES, hydrogens last

OOC[C@@H](O)CCc1ccccc1:

Energy above the relaxed shape: 8.751 eV

atom x y z Fx Fy Fz
O1 -0.676 -0.893 -3.443 -2.297 -3.713 -4.081
O2 -2.099 -0.873 -2.990 0.712 0.180 1.916
C3 -2.000 -1.261 -1.536 -3.768 1.011 -2.704
C4 -1.391 0.016 -0.739 1.751 -7.920 1.565
O5 -1.938 1.156 -1.012 4.780 5.150 31.028
C6 -1.660 -0.522 0.703 5.133 -1.125 0.235
C7 -0.932 0.407 1.729 -0.627 3.149 -6.263
C8 0.536 0.466 1.401 1.476 5.224 -1.613
C9 1.222 1.641 0.772 -1.679 -0.308 -3.184
C10 2.641 1.634 0.329 -5.450 -3.144 4.239
C11 3.471 0.603 0.805 0.397 1.027 -1.563
C12 2.921 -0.416 1.575 -3.964 4.436 -1.131
C13 1.481 -0.294 1.923 2.899 -7.277 2.307
H14 -0.994 -1.650 -4.271 2.211 3.338 3.377
H15 -1.683 -2.364 -1.596 0.378 1.977 1.017
H16 -3.158 -1.253 -1.373 1.823 -0.240 0.211
H17 -0.371 -0.106 -1.138 0.367 0.625 1.098
H18 -2.082 1.092 -1.704 -7.361 -1.433 -33.181
H19 -1.023 -1.564 0.688 -2.045 2.080 0.311
H20 -2.688 -0.617 0.904 -1.189 -0.347 0.104
H21 -0.873 0.292 2.711 -1.249 -1.085 4.291
H22 -1.441 1.458 1.412 1.403 -1.996 1.346
H23 0.419 2.381 0.203 2.421 -1.472 1.643
H24 2.857 2.435 -0.217 1.618 2.841 -2.182
H25 4.482 0.746 0.357 -0.425 -1.051 1.067
H26 3.460 -1.077 2.086 2.071 -2.767 1.601
H27 1.153 -1.320 2.563 0.615 2.843 -1.451

N#CCC[SiH3]:

Energy above the relaxed shape: 0.820 eV

atom x y z Fx Fy Fz
N1 0.648 0.801 3.320 1.209 -0.172 6.610
C2 0.426 0.841 2.237 -1.240 -0.148 -8.335
C3 0.218 0.834 0.731 -4.429 -0.910 1.877
C4 -0.067 -0.573 0.094 1.727 -1.861 4.296
Si5 -0.309 -0.565 -1.709 -0.463 -0.454 -0.897
H6 0.988 1.304 0.278 2.612 1.440 -1.311
H7 -0.720 1.476 0.538 1.392 -0.785 0.342
H8 -0.904 -1.079 0.731 1.085 0.946 -1.496
H9 0.863 -1.282 0.431 -1.911 1.569 -1.095
H10 -1.536 0.235 -1.946 0.149 -0.047 -0.211
H11 0.850 0.017 -2.429 -0.125 0.033 0.161
H12 -0.496 -1.973 -2.177 -0.005 0.391 0.063

OC[C@@H]1CCC=C[C@H]1C(F)F:

Energy above the relaxed shape: 0.241 eV

atom x y z Fx Fy Fz
O1 -0.938 2.558 -0.723 -0.112 4.417 1.332
C2 0.136 1.870 -0.161 0.346 -1.037 -0.048
C3 0.035 0.469 -0.743 0.333 -0.259 0.166
C4 -1.342 -0.149 -0.502 0.020 -0.006 0.022
C5 -1.635 -0.302 0.985 -0.023 -0.010 -0.015
C6 -0.469 -0.885 1.722 0.039 -0.016 0.009
C7 0.767 -0.943 1.219 -0.021 -0.003 0.014
C8 1.139 -0.405 -0.137 0.019 -0.091 -0.035
C9 1.506 -1.545 -1.062 0.003 -0.010 0.031
F10 1.986 -1.062 -2.241 0.006 0.005 -0.011
F11 2.505 -2.289 -0.513 0.012 -0.009 0.001
H12 -0.855 3.538 -0.345 -0.552 -3.155 -1.434
H13 0.083 1.828 0.932 -0.046 0.063 0.014
H14 1.103 2.300 -0.438 -0.004 0.078 -0.032
H15 0.201 0.557 -1.818 0.002 0.023 0.006
H16 -2.102 0.464 -0.979 -0.015 -0.012 -0.004
H17 -1.376 -1.134 -0.974 0.009 -0.004 -0.002
H18 -1.895 0.667 1.422 0.000 0.014 0.004
H19 -2.512 -0.936 1.130 0.009 0.003 0.002
H20 -0.644 -1.270 2.720 0.000 -0.001 -0.007
H21 1.562 -1.394 1.799 -0.006 0.005 -0.002
H22 2.059 0.183 -0.042 -0.016 -0.001 -0.006
H23 0.677 -2.215 -1.287 -0.004 0.002 -0.006

CN(C)C[C@@](N)(C#N)CC#N:

Energy above the relaxed shape: 0.940 eV

atom x y z Fx Fy Fz
C1 1.217 0.456 -2.311 -1.731 -0.784 -2.068
N2 1.072 0.253 -0.909 2.216 -0.778 0.975
C3 2.168 0.887 -0.207 2.631 -0.057 -0.415
C4 -0.140 0.572 -0.331 -3.861 2.680 -0.155
C5 -0.754 -0.422 0.686 0.912 -1.098 -0.649
N6 -0.809 -1.734 0.015 0.579 0.922 -0.385
C7 0.105 -0.483 1.907 -2.016 0.268 -2.622
N8 0.824 -0.549 2.779 1.864 -0.170 2.404
C9 -2.141 0.026 1.065 -1.935 0.883 -0.658
C10 -2.772 -0.935 1.949 -2.192 -5.132 3.731
N11 -3.190 -1.820 2.680 1.979 4.453 -3.610
H12 0.354 -0.069 -2.861 1.215 0.645 0.812
H13 2.145 0.015 -2.712 -0.322 0.301 0.447
H14 1.140 1.513 -2.613 0.265 0.002 0.114
H15 2.166 1.983 -0.362 -0.110 -0.176 -0.054
H16 2.204 0.728 0.879 -0.334 -0.279 -0.469
H17 3.183 0.511 -0.641 -1.771 0.546 0.780
H18 -0.218 1.640 0.162 0.540 -1.605 -0.663
H19 -0.916 0.660 -1.163 0.731 -0.371 0.999
H20 -1.053 -2.499 0.629 0.217 0.091 0.106
H21 0.120 -1.855 -0.414 -0.661 -0.302 0.369
H22 -2.116 0.933 1.669 0.199 0.351 -0.304
H23 -2.864 0.210 0.170 1.591 -0.390 1.315

O=CN(CCl)Cc1ccc(F)cc1:

Energy above the relaxed shape: 2.860 eV

atom x y z Fx Fy Fz
O1 2.670 2.352 -0.173 -0.003 -0.079 -0.019
C2 2.688 1.219 -0.598 -0.006 0.108 0.021
N3 1.864 0.212 -0.175 -0.092 0.028 0.024
C4 2.004 -1.092 -0.698 0.011 -0.076 0.041
Cl5 2.897 -2.201 0.423 -0.004 0.028 -0.038
C6 0.961 0.423 0.951 -0.091 -0.481 0.147
C7 -0.475 0.205 0.559 2.350 6.127 -2.808
C8 -1.315 -0.710 0.786 7.135 -9.951 8.798
C9 -2.489 -1.140 0.594 -6.778 0.153 -2.704
C10 -3.097 -0.197 -0.211 -1.512 0.011 -0.586
F11 -4.372 -0.388 -0.584 -0.138 0.149 -0.144
C12 -2.440 0.942 -0.646 -0.003 0.156 -0.101
C13 -1.123 1.135 -0.256 0.418 1.493 -0.725
H14 3.367 0.893 -1.399 -0.006 -0.008 0.017
H15 2.570 -1.072 -1.623 -0.005 0.010 0.004
H16 1.036 -1.558 -0.849 -0.015 -0.011 0.002
H17 1.244 -0.259 1.754 -0.057 -0.058 0.024
H18 1.129 1.444 1.284 -0.092 0.009 -0.030
H19 -0.673 -1.652 1.611 -1.554 2.311 -2.031
H20 -3.041 -2.011 0.912 0.525 -0.030 0.219
H21 -2.961 1.655 -1.268 0.013 -0.030 0.017
H22 -0.590 2.019 -0.581 -0.098 0.144 -0.127

CC[C@H]1CC[C@H](C(F)F)CC1:

Energy above the relaxed shape: 1.084 eV

atom x y z Fx Fy Fz
C1 -2.257 1.091 2.401 0.010 -0.020 -0.025
C2 -0.969 0.287 2.281 0.004 0.005 -0.002
C3 -0.607 -0.108 0.853 -0.002 -0.006 0.010
C4 -0.344 1.101 -0.042 0.122 -0.126 0.035
C5 0.046 0.694 -1.458 -1.882 -0.175 -0.562
C6 1.095 -0.333 -1.523 6.820 4.429 3.272
C7 1.682 -0.642 -2.826 -0.734 -0.584 -0.959
F8 0.672 -1.302 -3.461 -0.243 -0.610 -1.235
F9 1.977 0.446 -3.591 -0.084 -0.093 0.378
C10 1.008 -1.447 -0.566 -1.284 -1.464 -0.031
C11 0.612 -1.029 0.844 0.002 0.187 -0.075
H12 -2.508 1.270 3.445 -0.005 0.005 0.015
H13 -2.173 2.061 1.913 -0.006 0.004 0.001
H14 -3.091 0.557 1.944 0.004 0.006 0.003
H15 -0.138 0.854 2.710 0.001 0.001 -0.004
H16 -1.058 -0.624 2.878 -0.003 -0.004 0.005
H17 -1.452 -0.665 0.427 0.001 0.006 0.003
H18 0.462 1.695 0.403 0.038 -0.014 -0.016
H19 -1.225 1.745 -0.080 0.045 -0.034 -0.062
H20 -0.786 0.165 -1.929 -0.713 0.473 -0.017
H21 0.251 1.576 -2.065 0.210 -0.194 -0.034
H22 2.117 0.329 -1.029 -2.171 -1.440 -1.100
H23 2.554 -1.297 -2.834 -0.014 0.117 0.236
H24 0.203 -2.036 -1.012 -0.185 -0.687 0.464
H25 1.895 -2.085 -0.538 0.027 0.211 -0.196
H26 0.412 -1.912 1.455 0.023 -0.005 -0.070
H27 1.449 -0.502 1.317 0.020 0.013 -0.036

O=C1C=CC[C@@H](C(=O)O)C1:

Energy above the relaxed shape: 2.007 eV

atom x y z Fx Fy Fz
O1 -0.298 -2.985 -0.846 0.022 -0.032 0.012
C2 -0.447 -1.795 -0.658 -0.037 -0.034 -0.045
C3 -1.349 -0.983 -1.493 -0.013 0.051 -0.010
C4 -1.485 0.338 -1.306 0.143 -0.174 0.033
C5 -0.705 1.113 -0.288 0.093 0.338 0.286
C6 0.562 0.376 0.113 -0.725 -2.273 -2.843
C7 1.348 0.888 1.126 -5.059 11.080 7.663
O8 0.821 1.996 1.887 2.338 -5.476 -3.917
O9 2.468 0.528 1.501 4.307 -3.168 -0.342
C10 0.250 -1.078 0.480 -0.278 -0.458 -0.255
H11 -1.913 -1.514 -2.248 0.006 -0.009 0.015
H12 -2.195 0.888 -1.910 0.000 0.032 0.018
H13 -0.463 2.101 -0.680 0.028 -0.034 0.058
H14 -1.321 1.289 0.597 0.071 0.020 0.014
H15 1.261 0.366 -0.729 -0.196 -0.317 -0.569
H16 2.841 1.019 2.244 -0.775 0.414 -0.097
H17 -0.430 -1.096 1.338 0.050 0.089 -0.011
H18 1.143 -1.635 0.747 0.023 -0.048 -0.011

[SiH3]/C=C\[C@@H]1C[C@H]1c1ccc(Cl)cc1:

Energy above the relaxed shape: 10.010 eV

atom x y z Fx Fy Fz
Si1 -0.197 1.478 3.243 5.652 8.679 3.371
C2 -1.245 0.265 3.227 -6.538 -7.597 -3.459
C3 -1.762 -0.356 2.057 3.468 4.578 3.944
C4 -1.421 0.048 0.784 7.047 6.489 -4.829
C5 -2.137 0.041 -0.506 -1.932 -10.904 8.182
C6 -0.782 -0.893 -0.361 -5.011 0.383 3.536
C7 0.389 -0.699 -1.153 -13.999 0.036 -6.702
C8 -0.063 -0.427 -2.506 7.339 -0.624 -3.562
C9 1.035 -0.348 -3.521 1.984 1.615 3.762
C10 2.451 -0.213 -2.922 -3.387 -1.651 3.076
Cl11 3.820 -0.140 -3.799 2.247 0.415 -2.934
C12 2.768 -0.360 -1.535 -10.444 0.241 -3.518
C13 1.478 -0.447 -0.757 17.544 0.274 8.747
H14 -0.466 2.857 2.810 -0.489 -0.130 -1.012
H15 -0.002 2.134 4.759 -0.504 -1.311 -1.300
H16 1.221 1.339 3.067 0.753 -0.715 -0.737
H17 -1.568 -0.173 4.133 -0.255 -0.488 0.839
H18 -2.279 -1.182 2.018 -3.218 -4.370 0.805
H19 -0.538 1.080 0.632 -2.587 -2.577 1.344
H20 -3.167 -0.664 -0.047 2.431 2.228 -2.910
H21 -2.069 0.683 -1.186 -0.212 5.479 -5.122
H22 -0.948 -1.840 0.104 -0.213 -1.013 -0.718
H23 -0.967 -0.511 -2.969 -2.740 -0.237 -0.146
H24 1.138 -0.034 -4.579 -1.249 -0.597 0.560
H25 3.691 -0.198 -1.305 5.099 0.674 2.314
H26 1.706 -0.702 0.498 -0.786 1.119 -3.534